Computed bonds broken and formed (isolated molecules, 298.15 K, bond dissociation enthalpies in kJ/mol, ±2 kJ/mol)

CC1CC2CCCC12 + chlorine (ClCl) -> chloromethane (CCl) + ClC1CC2CCCC12; broken C-C in CC1CC2CCCC12 374, Cl-Cl in chlorine (ClCl) 242; formed C-Cl in chloromethane (CCl) 350, C-Cl in ClC1CC2CCCC12 361; ΔH 616 - 711 = -95 kJ/mol

CC1CCC(N)(O)O1 + chloromethane (CCl) -> methane (C) + CC1CC(Cl)C(N)(O)O1; broken H-C in CC1CCC(N)(O)O1 416, C-Cl in chloromethane (CCl) 350; formed H-C in methane (C) 438, C-Cl in CC1CC(Cl)C(N)(O)O1 354; ΔH 766 - 792 = -26 kJ/mol